**Bonds broken and formed, calculated (isolated molecules, 298.15 K, bond dissociation enthalpies in kJ/mol, machine-learned potential, ±2 kJ/mol)**

CN(C)C=COP(=O)(O)O + methane, C -> CC=COP(=O)(O)O + dimethylamine, CNC; broken C-N in CN(C)C=COP(=O)(O)O 416.2, C-H in methane, C 438.0; formed C-C in CC=COP(=O)(O)O 437.5, N-H in dimethylamine, CNC 392.6; ΔH 854.2 - 830.1 = 24.1 kJ/mol

N#CCC#CCC=O + ammonia, N -> N#CCC#CCN + formaldehyde, C=O; broken C-C in N#CCC#CCC=O 297.1, N-H in ammonia, N 448.6; formed C-N in N#CCC#CCN 310.4, C-H in formaldehyde, C=O 368.5; ΔH 745.7 - 678.9 = 66.8 kJ/mol

O=C(C=CCCO)OCc1ccco1 + methane, C -> methanol, CO + CCC=CC(=O)OCc1ccco1; broken O-C in O=C(C=CCCO)OCc1ccco1 395.4, C-H in methane, C 438.0; formed O-C in methanol, CO 384.1, C-H in CCC=CC(=O)OCc1ccco1 426.9; ΔH 833.4 - 811.0 = 22.4 kJ/mol